## Calculated vibrations of OC[C@H]1COC[C@@H]1Cl, C5H9ClO2 (isolated molecules, harmonic)

Harmonic vibrations (cm^-1): 51, 121, 202, 242, 270, 328, 376, 509, 521, 656, 719, 836, 852, 939, 940, 982, 996, 1021, 1059, 1107, 1120, 1143, 1217, 1225, 1246, 1275, 1287, 1311, 1357, 1362, 1381, 1412, 1455, 1511, 1519, 1528, 3007, 3023, 3055, 3089, 3100, 3116, 3126, 3143, 3765
Zero-point energy: 89.4 kcal/mol
Entropy at 298.15 K (vibrations below 60 cm^-1 counted as 60): 368.9 J/(mol K)
Rotational constants (GHz): 2.734, 1.271, 1.112